Computed geometry of NC(=O)c1c(CCO)cccc1/N=N/c1nnc[nH]1, C11H12N6O2 (gas phase, Å, at the energy minimum)

31
NC(=O)c1c(CCO)cccc1/N=N/c1nnc[nH]1
N -1.9272 -1.7694 0.3146
N -3.0602 -3.8567 0.2024
C 2.1084 2.7046 -0.1191
O 2.5028 0.0815 -1.2459
C 0.1548 2.5010 1.3951
H 1.8673 3.7695 -0.1454
N -2.9279 -4.3038 -1.9379
N 0.6245 -0.3918 -2.3875
H 3.4020 0.6681 0.2672
C -0.9723 1.8777 1.9141
H 4.1568 3.0448 0.4129
C 1.2788 0.0950 -1.3109
C -0.6976 0.1250 0.3067
H -3.9086 -5.6526 -0.6233
H 3.0639 2.9661 1.7961
C 0.4575 0.7374 -0.2153
O 3.5991 1.1630 1.0756
C -1.4040 0.6813 1.3706
H -0.3271 -0.7012 -2.2722
C 3.2941 2.5140 0.8294
N -2.2944 -3.1044 -1.7149
H -3.2565 -3.9123 1.1858
C -3.3715 -4.7354 -0.7823
C -2.3811 -2.8631 -0.4297
H 0.4781 3.4473 1.8094
N -1.1395 -1.0503 -0.3431
H 1.1997 -0.9047 -3.0347
H -2.2877 0.1793 1.7333
C 0.8906 1.9492 0.3453
H 2.3954 2.4079 -1.1241
H -1.5183 2.3331 2.7276

Rotational constants (GHz): 0.842, 0.195, 0.171